**Geometry, computed (isolated molecules, Å, at the energy minimum)**

CC(=O)N/C(O)=C\C(=O)CN(C)C, C8H14N2O3

27
CC(=O)N/C(O)=C\C(=O)CN(C)C C8H14N2O3
C 3.9150 0.0105 -2.4863
C 3.4869 -0.5612 -1.1670
O 4.2053 -1.3231 -0.5259
N 2.2461 -0.1924 -0.7414
C 1.6402 -0.6201 0.4261
O 2.3128 -1.4510 1.2004
C 0.3877 -0.1879 0.7494
C -0.3504 0.7089 -0.0951
O 0.0691 1.1798 -1.1634
C -1.7254 1.1504 0.3758
N -2.4110 0.1871 1.2124
C -2.8331 -0.9599 0.4255
C -3.5568 0.8009 1.8593
H 3.9065 -0.7905 -3.2237
H 3.2635 0.8123 -2.8223
H 4.9362 0.3699 -2.3947
H 1.6468 0.4514 -1.2713
H 3.1846 -1.6180 0.7678
H -0.0619 -0.5394 1.6629
H -1.5706 2.0657 0.9534
H -2.2994 1.4244 -0.5218
H -3.5392 -0.6761 -0.3696
H -3.3159 -1.6887 1.0738
H -1.9671 -1.4319 -0.0356
H -4.0430 0.0711 2.5042
H -3.2278 1.6383 2.4724
H -4.2990 1.1696 1.1349

Rotational constants (GHz): 1.912, 0.346, 0.312

CC(=O)N/C(O)=C/C(=O)COC(C)=O, C8H11NO5

25
CC(=O)N/C(O)=C/C(=O)COC(C)=O C8H11NO5
C 3.8224 -0.9349 -3.1770
C 2.5802 -0.4461 -2.4784
O 1.7286 0.2170 -3.0229
N 2.5212 -0.8053 -1.1425
C 1.5472 -0.4886 -0.2206
O 1.8442 -0.9968 0.9620
C 0.4161 0.2405 -0.4533
C -0.4846 0.4531 0.6395
O -0.2942 0.0270 1.7874
C -1.7287 1.2647 0.3354
O -2.5503 1.4078 1.4771
C -3.2344 0.2896 1.8145
C -3.9269 0.4660 3.1288
O -3.2575 -0.6975 1.1292
H 4.6454 -0.2556 -2.9564
H 4.1056 -1.9346 -2.8532
H 3.6421 -0.9299 -4.2462
H 3.2692 -1.3644 -0.7668
H 1.0849 -0.7249 1.5608
H 0.2135 0.6245 -1.4360
H -2.2708 0.7892 -0.4817
H -1.4383 2.2703 0.0382
H -3.1785 0.4112 3.9177
H -4.4006 1.4425 3.1820
H -4.6558 -0.3250 3.2623

Rotational constants (GHz): 1.966, 0.270, 0.252

CC(=O)N/C(O)=C/C(=O)C[Si](C)(C)C, C9H17NO3Si

31
CC(=O)N/C(O)=C/C(=O)C[Si](C)(C)C C9H17NO3Si
C -2.6470 -0.9062 -4.4004
C -2.1219 -0.3870 -3.0861
O -2.7062 -0.5385 -2.0375
N -0.9000 0.2505 -3.1885
C -0.1340 0.7942 -2.1758
O 0.9786 1.3132 -2.6600
C -0.4446 0.8143 -0.8458
C 0.4906 1.4243 0.0617
O 1.5619 1.9334 -0.3357
C 0.1892 1.3847 1.5181
Si 0.9004 -0.1754 2.3327
C 0.5197 -0.0653 4.1568
C 2.7396 -0.2203 2.0448
C 0.0885 -1.6854 1.5972
H -3.7286 -0.9614 -4.3410
H -2.2568 -1.9108 -4.5612
H -2.3527 -0.2822 -5.2417
H -0.4865 0.3431 -4.1012
H 1.4566 1.6805 -1.8412
H -1.3646 0.3822 -0.5003
H -0.8878 1.3971 1.6933
H 0.6482 2.2485 2.0003
H 0.9736 0.8214 4.6013
H 0.9057 -0.9377 4.6864
H -0.5554 -0.0170 4.3344
H 3.1787 -1.1161 2.4869
H 2.9691 -0.2166 0.9790
H 3.2273 0.6492 2.4870
H -0.9958 -1.6537 1.7147
H 0.4513 -2.5891 2.0902
H 0.3031 -1.7737 0.5317

Rotational constants (GHz): 1.057, 0.294, 0.255